# Reaction energies (calculated, gas phase, 298.15 K, machine-learned potential, ±0.7 kcal/mol)

reaction: type | ΔH (kcal/mol)
CCOC1(S)CCC1 + [H][H] → CCOC(C)(S)CC: opening of the four-membered ring with hydrogen | -33.6
CCOC1(S)CCC1 + ClCl → CCOC1(S)CCC1Cl + Cl: chlorination of a saturated carbon | -31.2
CCOC1([N+](=O)[O-])CC(SC)CN1 + ClCl → CCOC1([N+](=O)[O-])NCC(SC)C1Cl + Cl: chlorination of a saturated carbon | -26.3
CCOC1([N+](=O)[O-])CC(SC)CN1 + OO → CCOC1([N+](=O)[O-])CC(S(C)=O)CN1 + O: oxidation of the sulfur atom with hydrogen peroxide | -52.5